Electron affinities of radicals (computed, gas phase, 298.15 K, from a machine-learned potential, ±2 kJ/mol):

| radical | anion | electron affinity (kJ/mol) |
| --- | --- | --- |
| CSc1cccc(S(=O)(=O)[N]CCO)c1 | CSc1cccc(S(=O)(=O)[N-]CCO)c1 | 335.2 |
| [CH2]C(=O)NC=Cc1ccco1 | [CH2-]C(=O)NC=Cc1ccco1 | 197.1 |
| CC(=O)[N]C=Cc1ccco1 | CC(=O)[N-]C=Cc1ccco1 | 228.6 |
| [C]#CCC(=O)OOC(C)=O | [C-]#CCC(=O)OOC(C)=O | 344.3 |
| COP(=O)(OC)O[CH]C#N | COP(=O)(OC)O[CH-]C#N | 181.2 |
| CCc1cccc(CC[O])c1 | CCc1cccc(CC[O-])c1 | 200.8 |